**Proton affinities of COC=CC#N (computed, isolated molecules, 298.15 K, ±0.018 eV)**

| ion formed | atom | proton affinity (eV) |
| --- | --- | --- |
| COC=CC#[NH+] | N | 8.598 |
| C[OH+]C=CC#N | O | 7.398 |